Reaction energies, calculated (isolated molecules, 298.15 K, ±3 kJ/mol):

reaction: type; ΔH (kJ/mol); Gibbs energy of reaction (kJ/mol); log10 K
CCNC(=O)c1ccccc1 + ClCl (chlorine) -> CCNC(=O)c1ccccc1Cl + Cl (hydrogen chloride): chlorination of the aromatic ring; -114; -111; 19.4